Computed reaction enthalpies from bond strengths (isolated molecules, 298.15 K, bond dissociation enthalpies in kJ/mol, machine-learned potential, ±2 kJ/mol)

C=CCC=CC#N + OO (hydrogen peroxide) -> N#CO + C=CCC=CO
Broken: C-C in C=CCC=CC#N 557.6, O-O in OO (hydrogen peroxide) 209.5
Formed: C-O in N#CO 491.9, C-O in C=CCC=CO 460.2
ΔH = 767.1 - 952.1 = -185.0 kJ/mol